## Conformers (calculated, isolated molecules, atoms numbered as in the SMILES, hydrogens last, from a machine-learned potential, ±0.004 eV)

### ClCCC#Cc1ccc(Cl)cc1

conformer	shape	relative energy (eV)
1	Cl1-C2-C3-C4 180°	0.000
2	Cl1-C2-C3-C4 65°	0.028

### FC#CCCCl

conformer	shape	relative energy (eV)
1	C3-C4-C5-Cl6 -180°	0.000
2	C3-C4-C5-Cl6 66°	0.033

10
FC#CCCCl conformer 1, 0.000 eV
F 1.4981 2.9670 -1.3097
C 1.1579 1.8308 -0.8277
C 0.8609 0.7621 -0.3756
C 0.4412 -0.5293 0.1715
C -1.0709 -0.5769 0.3233
Cl -1.5712 -2.1512 0.9938
H 0.7644 -1.3356 -0.4859
H 0.9086 -0.6943 1.1413
H -1.4232 0.1908 1.0046
H -1.5659 -0.4633 -0.6357

10
FC#CCCCl conformer 2, 0.033 eV
F -2.1126 -2.7577 0.5556
C -1.2475 -1.8843 0.1977
C -0.4328 -1.0750 -0.1400
C 0.5423 -0.0594 -0.5346
C 0.3179 1.2771 0.1526
Cl 0.5855 1.1594 1.9101
H 0.4800 0.1040 -1.6122
H 1.5504 -0.4110 -0.3170
H 1.0163 2.0189 -0.2222
H -0.6994 1.6279 0.0101